Calculated electron affinities of radicals (gas phase, 298.15 K, ±2 kJ/mol)

| radical | anion | electron affinity (kJ/mol) |
| --- | --- | --- |
| CS(=O)[C]1C=CCCC1 | CS(=O)[C-]1C=CCCC1 | 136 |
| COc1ccc(C2CCC=C[C]2C(C)=O)cc1 | COc1ccc(C2CCC=C[C-]2C(C)=O)cc1 | 166 |
| CS(=O)(=O)[C]1C=CCCC1 | CS(=O)(=O)[C-]1C=CCCC1 | 169 |
| [CH2]S(=O)C1C=CCCC1 | [CH2-]S(=O)C1C=CCCC1 | 172 |
| CS(=O)(=O)[C]1CC=CCC1 | CS(=O)(=O)[C-]1CC=CCC1 | 177 |
| COc1ccc(C2CCC=CC2[CH]C(=O)O)cc1 | COc1ccc(C2CCC=CC2[CH-]C(=O)O)cc1 | 187 |
| [CH2]C(=O)C1C=CCCC1c1ccc(OC)cc1 | [CH2-]C(=O)C1C=CCCC1c1ccc(OC)cc1 | 204 |
| CS(=O)(=O)[C]1C=CCCC1F | CS(=O)(=O)[C-]1C=CCCC1F | 218 |
| CS(=O)(=O)[C]1CCC=CC1c1ccc(C#N)cc1 | CS(=O)(=O)[C-]1CCC=CC1c1ccc(C#N)cc1 | 222 |
| [CH2]S(=O)(=O)C1C=CCCC1 | [CH2-]S(=O)(=O)C1C=CCCC1 | 223 |
| [CH2]S(=O)(=O)C1CC=CCC1 | [CH2-]S(=O)(=O)C1CC=CCC1 | 223 |
| CP(C)C1CCC=CC1[S] | CP(C)C1CCC=CC1[S-] | 224 |
| [CH2]S(=O)(=O)C1C=CCCC1F | [CH2-]S(=O)(=O)C1C=CCCC1F | 243 |
| [CH2]S(=O)(=O)C1CCC=CC1c1ccc(C#N)cc1 | [CH2-]S(=O)(=O)C1CCC=CC1c1ccc(C#N)cc1 | 247 |
| COc1ccc(C2CCC=CC2CC([O])=O)cc1 | COc1ccc(C2CCC=CC2CC(=O)[O-])cc1 | 339 |